# Computed conformers (gas phase, atoms numbered as in the SMILES, hydrogens last, machine-learned potential, ±0.4 kJ/mol)

## C[C@H](c1ncsc1S)n1nc2cccnc2c1B(O)O

conformer: shape | energy above the lowest (kJ/mol)
- 1: C1-C2-C3-N4 -83°; S6-C7-S8-H26 -114°; C1-C2-N9-N10 22°; C16-C17-B18-O19 2°; C17-B18-O19-H30 0°; hydrogen bond O19-H···N15 2.01 Å | 0.0
- 2: C1-C2-C3-N4 -13°; S6-C7-S8-H26 69°; C1-C2-N9-N10 80°; C16-C17-B18-O19 2°; C17-B18-O19-H30 0°; hydrogen bond O19-H···N15 2.04 Å | 1.1
- 3: C1-C2-C3-N4 -11°; S6-C7-S8-H26 145°; C1-C2-N9-N10 66°; C16-C17-B18-O19 176°; C17-B18-O19-H30 179°; hydrogen bond O20-H···N15 2.01 Å | 1.6
- 4: C1-C2-C3-N4 69°; S6-C7-S8-H26 -136°; C1-C2-N9-N10 30°; C16-C17-B18-O19 -180°; C17-B18-O19-H30 -180°; hydrogen bond O20-H···N15 2.05 Å | 2.2

## CC(C)(C)c1cc([N+](=O)[O-])nc(O)n1

- 1: C1-C2-C5-C6 0°; C6-C7-N8-O9 -1°; N11-C12-O13-H25 0° | 0.0
- 2: C1-C2-C5-C6 0°; C6-C7-N8-O9 180°; N11-C12-O13-H25 -180° | 1.9
- 3: C1-C2-C5-C6 -180°; C6-C7-N8-O9 180°; N11-C12-O13-H25 0° | 3.2
- 4: C1-C2-C5-C6 -60°; C6-C7-N8-O9 1°; N11-C12-O13-H25 180° | 4.9

## c1ccc(-c2cccnc2C2CCC2)cc1

- 1: C3-C4-C5-C6 -60°; N9-C10-C11-C12 17° | 0.0
- 2: C3-C4-C5-C6 -112°; N9-C10-C11-C12 -1° | 5.2
- 3: C3-C4-C5-C6 -80°; N9-C10-C11-C12 -107° | 14.1
- 4: C3-C4-C5-C6 -88°; N9-C10-C11-C12 -127° | 17.5

## CCO[C@H](Nc1cnncn1)O/N=C/[C@H]1CN[C@@H]1F

- 1: C1-C2-O3-C4 173°; C2-O3-C4-N5 -175°; O3-C4-N5-C6 179°; C4-N5-C6-C7 -10°; O3-C4-O12-N13 -103° | 0.0
- 2: C1-C2-O3-C4 -178°; C2-O3-C4-N5 -84°; O3-C4-N5-C6 175°; C4-N5-C6-C7 -13°; O3-C4-O12-N13 -80° | 4.2
- 3: C1-C2-O3-C4 76°; C2-O3-C4-N5 -174°; O3-C4-N5-C6 -176°; C4-N5-C6-C7 -17°; O3-C4-O12-N13 -124° | 5.5
- 4: C1-C2-O3-C4 76°; C2-O3-C4-N5 -122°; O3-C4-N5-C6 167°; C4-N5-C6-C7 169°; O3-C4-O12-N13 -74° | 5.9
- 5: C1-C2-O3-C4 78°; C2-O3-C4-N5 -169°; O3-C4-N5-C6 -70°; C4-N5-C6-C7 21°; O3-C4-O12-N13 -171° | 6.6

## CCO[C@H](Nc1cnncn1)O/N=C\[C@H]1CN[C@H]1F

- 1: C1-C2-O3-C4 173°; C2-O3-C4-N5 -174°; O3-C4-N5-C6 174°; C4-N5-C6-C7 170°; O3-C4-O12-N13 -100° | 0.0
- 2: C1-C2-O3-C4 -179°; C2-O3-C4-N5 -86°; O3-C4-N5-C6 -178°; C4-N5-C6-C7 -16°; O3-C4-O12-N13 -81° | 3.5
- 3: C1-C2-O3-C4 175°; C2-O3-C4-N5 -165°; O3-C4-N5-C6 82°; C4-N5-C6-C7 -170°; O3-C4-O12-N13 -160° | 7.7
- 4: C1-C2-O3-C4 172°; C2-O3-C4-N5 -172°; O3-C4-N5-C6 59°; C4-N5-C6-C7 14°; O3-C4-O12-N13 -107° | 8.1
- 5: C1-C2-O3-C4 82°; C2-O3-C4-N5 -170°; O3-C4-N5-C6 69°; C4-N5-C6-C7 14°; O3-C4-O12-N13 68° | 13.9

## C=CC/C=C/N[C@H](C=C)c1ccc(Cl)cc1

- 1: C1-C2-C3-C4 8°; C2-C3-C4-C5 -118°; C4-C5-N6-C7 -16°; C5-N6-C7-C8 -162°; N6-C7-C8-C9 118° | 0.0
- 2: C1-C2-C3-C4 -123°; C2-C3-C4-C5 112°; C4-C5-N6-C7 -14°; C5-N6-C7-C8 -165°; N6-C7-C8-C9 118° | 1.4
- 3: C1-C2-C3-C4 119°; C2-C3-C4-C5 120°; C4-C5-N6-C7 12°; C5-N6-C7-C8 -173°; N6-C7-C8-C9 -125° | 2.1
- 4: C1-C2-C3-C4 119°; C2-C3-C4-C5 119°; C4-C5-N6-C7 15°; C5-N6-C7-C8 -173°; N6-C7-C8-C9 9° | 5.5
- 5: C1-C2-C3-C4 -117°; C2-C3-C4-C5 -115°; C4-C5-N6-C7 13°; C5-N6-C7-C8 -79°; N6-C7-C8-C9 132° | 5.6